## Conformers, computed (isolated molecules, atoms numbered as in the SMILES, hydrogens last, ±0.1 kcal/mol)

### CN(C)[C@H]1C[C@H](CN)CO1

| conformer | shape | ΔE (kcal/mol) |
| --- | --- | --- |
| 1 | C1-N2-C4-C5 -59°; C5-C6-C7-N8 -177°; C6-C7-N8-H23 -66° | 0.00 |
| 2 | C1-N2-C4-C5 168°; C5-C6-C7-N8 180°; C6-C7-N8-H23 -72° | 0.07 |
| 3 | C1-N2-C4-C5 -59°; C5-C6-C7-N8 66°; C6-C7-N8-H23 177° | 0.10 |
| 4 | C1-N2-C4-C5 176°; C5-C6-C7-N8 -180°; C6-C7-N8-H23 -59° | 0.38 |
| 5 | C1-N2-C4-C5 175°; C5-C6-C7-N8 63°; C6-C7-N8-H23 58° | 0.39 |

### CN(C)[C@H]1C[C@@H](CN)CO1

| conformer | shape | ΔE (kcal/mol) |
| --- | --- | --- |
| 1 | C1-N2-C4-C5 -67°; C5-C6-C7-N8 176°; C6-C7-N8-H23 65° | 0.00 |
| 2 | C1-N2-C4-C5 -68°; C5-C6-C7-N8 -67°; C6-C7-N8-H23 67° | 0.20 |
| 3 | C1-N2-C4-C5 168°; C5-C6-C7-N8 -180°; C6-C7-N8-H23 174° | 0.23 |
| 4 | C1-N2-C4-C5 -67°; C5-C6-C7-N8 -63°; C6-C7-N8-H23 178° | 0.39 |
| 5 | C1-N2-C4-C5 169°; C5-C6-C7-N8 -64°; C6-C7-N8-H23 -58° | 0.41 |

### OC[C@]12CCCC[C@]1(NC[C@H]1CCNC1)CCCN2

| conformer | shape | ΔE (kcal/mol) |
| --- | --- | --- |
| 1 | H20-O1-C2-C3 -31°; O1-C2-C3-C4 -67°; C7-C8-N9-C10 -67°; C8-N9-C10-C11 169°; N9-C10-C11-C12 178°; C2 on C3 axial; N19 on C3 equatorial; N9 on C8 axial; C16 on C8 equatorial; C2 on C3 axial; C4 on C3 equatorial; C7 on C8 equatorial; N9 on C8 axial; hydrogen bond O1-H···N19 2.05 Å | 0.00 |
| 2 | H20-O1-C2-C3 76°; O1-C2-C3-C4 -65°; C7-C8-N9-C10 -72°; C8-N9-C10-C11 179°; N9-C10-C11-C12 179°; C2 on C3 axial; N19 on C3 equatorial; N9 on C8 axial; C16 on C8 equatorial; C2 on C3 axial; C4 on C3 equatorial; C7 on C8 equatorial; N9 on C8 axial; hydrogen bond N9-H···N19 2.23 Å | 0.13 |
| 3 | H20-O1-C2-C3 76°; O1-C2-C3-C4 -66°; C7-C8-N9-C10 -74°; C8-N9-C10-C11 175°; N9-C10-C11-C12 180°; C2 on C3 axial; N19 on C3 equatorial; N9 on C8 axial; C16 on C8 equatorial; C2 on C3 axial; C4 on C3 equatorial; C7 on C8 equatorial; N9 on C8 axial; hydrogen bond N9-H···N19 2.23 Å | 0.54 |
| 4 | H20-O1-C2-C3 174°; O1-C2-C3-C4 -70°; C7-C8-N9-C10 -66°; C8-N9-C10-C11 -103°; N9-C10-C11-C12 -175°; C2 on C3 axial; N19 on C3 equatorial; N9 on C8 axial; C16 on C8 equatorial; C2 on C3 axial; C4 on C3 equatorial; C7 on C8 equatorial; N9 on C8 axial | 3.62 |
| 5 | H20-O1-C2-C3 80°; O1-C2-C3-C4 -66°; C7-C8-N9-C10 -45°; C8-N9-C10-C11 -168°; N9-C10-C11-C12 -58°; C2 on C3 axial; N19 on C3 equatorial; N9 on C8 axial; C16 on C8 equatorial; C2 on C3 axial; C4 on C3 equatorial; C7 on C8 equatorial; N9 on C8 axial | 3.85 |

### OC[C@]12CCCC[C@@]1(NC[C@H]1CCNC1)CCCN2

| conformer | shape | ΔE (kcal/mol) |
| --- | --- | --- |
| 1 | H20-O1-C2-C3 78°; O1-C2-C3-C4 -67°; C7-C8-N9-C10 142°; C8-N9-C10-C11 178°; N9-C10-C11-C12 64°; C2 on C3 equatorial; N19 on C3 axial; N9 on C8 axial; C16 on C8 equatorial; C2 on C3 axial; C4 on C3 equatorial; C7 on C8 axial; N9 on C8 equatorial | 0.00 |
| 2 | H20-O1-C2-C3 -150°; O1-C2-C3-C4 179°; C7-C8-N9-C10 67°; C8-N9-C10-C11 -180°; N9-C10-C11-C12 179°; C2 on C3 equatorial; N19 on C3 axial; N9 on C8 axial; C16 on C8 equatorial; C2 on C3 axial; C4 on C3 equatorial; C7 on C8 axial; N9 on C8 equatorial | 1.61 |
| 3 | H20-O1-C2-C3 -29°; O1-C2-C3-C4 -68°; C7-C8-N9-C10 63°; C8-N9-C10-C11 -176°; N9-C10-C11-C12 -55°; hydrogen bond O1-H···N19 2.02 Å | 2.15 |
| 4 | H20-O1-C2-C3 175°; O1-C2-C3-C4 -68°; C7-C8-N9-C10 -63°; C8-N9-C10-C11 172°; N9-C10-C11-C12 176°; C2 on C3 equatorial; N19 on C3 axial; N9 on C8 axial; C16 on C8 equatorial; C2 on C3 axial; C4 on C3 equatorial; C7 on C8 axial; N9 on C8 equatorial | 2.42 |
| 5 | H20-O1-C2-C3 -179°; O1-C2-C3-C4 46°; C7-C8-N9-C10 148°; C8-N9-C10-C11 174°; N9-C10-C11-C12 61°; C2 on C3 equatorial; N19 on C3 axial; N9 on C8 axial; C16 on C8 equatorial; C2 on C3 axial; C4 on C3 equatorial; C7 on C8 axial; N9 on C8 equatorial | 3.11 |

### NC(=O)[C@H]1CCC[C@H]2CC[C@H](C=O)C[C@@H]2CC1

| conformer | shape | ΔE (kcal/mol) |
| --- | --- | --- |
| 1 | H18-N1-C2-O3 -7°; N1-C2-C4-C5 139°; C10-C11-C12-O13 -122°; C7 on C8 equatorial; C12 on C11 equatorial; C16 on C15 equatorial | 0.00 |
| 2 | H18-N1-C2-O3 180°; N1-C2-C4-C5 105°; C10-C11-C12-O13 -123°; C7 on C8 equatorial; C12 on C11 equatorial; C16 on C15 equatorial | 0.05 |
| 3 | H18-N1-C2-O3 -8°; N1-C2-C4-C5 -47°; C10-C11-C12-O13 0°; C7 on C8 equatorial; C12 on C11 equatorial; C16 on C15 equatorial | 0.84 |
| 4 | H18-N1-C2-O3 -172°; N1-C2-C4-C5 143°; C10-C11-C12-O13 -122°; C7 on C8 equatorial; C12 on C11 equatorial; C16 on C15 equatorial | 1.04 |
| 5 | H18-N1-C2-O3 -3°; N1-C2-C4-C5 80°; C10-C11-C12-O13 -122°; C7 on C8 equatorial; C12 on C11 equatorial; C16 on C15 equatorial | 1.53 |

### NC(=O)[C@H]1CCC[C@H]2CC[C@@H](C=O)C[C@H]2CC1

| conformer | shape | ΔE (kcal/mol) |
| --- | --- | --- |
| 1 | H18-N1-C2-O3 170°; N1-C2-C4-C5 -64°; C10-C11-C12-O13 -9°; C7 on C8 equatorial; C12 on C11 axial; C16 on C15 axial | 0.00 |
| 2 | H18-N1-C2-O3 -9°; N1-C2-C4-C5 143°; C10-C11-C12-O13 156°; C7 on C8 equatorial; C12 on C11 axial; C16 on C15 axial | 0.60 |
| 3 | H18-N1-C2-O3 4°; N1-C2-C4-C5 106°; C10-C11-C12-O13 0°; C7 on C8 axial; C12 on C11 equatorial; C16 on C15 equatorial | 1.27 |
| 4 | H18-N1-C2-O3 -6°; N1-C2-C4-C5 131°; C10-C11-C12-O13 124°; C7 on C8 axial; C12 on C11 equatorial; C16 on C15 equatorial | 1.34 |
| 5 | H18-N1-C2-O3 8°; N1-C2-C4-C5 -81°; C10-C11-C12-O13 153°; C7 on C8 equatorial; C12 on C11 axial; C16 on C15 axial | 1.47 |